Bond dissociation enthalpies, computed (isolated molecules, 298.15 K, from a machine-learned potential, ±1.8 kJ/mol)

**CCCP(C)(C)=O**

bond: radicals formed | bond dissociation enthalpy (kJ/mol)
C-C: methyl radical ([CH3]) + [CH2]CP(C)(C)=O | 371
C-C: ethyl radical ([CH2]C) + [CH2]P(C)(C)=O | 372
C-P: [CH2]CC + C[P](C)=O | 355
C-P: CCC[P](C)=O + methyl radical ([CH3]) | 361
C-H: [CH2]CCP(C)(C)=O + hydrogen atom ([H]) | 425
C-H: C[CH]CP(C)(C)=O + hydrogen atom ([H]) | 406
C-H: CC[CH]P(C)(C)=O + hydrogen atom ([H]) | 413
C-H: [CH2]P(C)(=O)CCC + hydrogen atom ([H]) | 430

**N#CC=C=C[SiH3]**

C-C: [C]#N + [CH]=C=C[SiH3] | 460
C-Si: [CH]=C=CC#N + [SiH3] | 321
C-H: N#C[C]=C=C[SiH3] + hydrogen atom ([H]) | 369
C-H: N#CC=C=[C][SiH3] + hydrogen atom ([H]) | 343
Si-H: N#CC=C=C[SiH2] + hydrogen atom ([H]) | 380

**NC(CO)C1CC1F**

C-N: amino radical ([NH2]) + OC[CH]C1CC1F | 364
C-C: N[CH]C1CC1F + [CH2]O | 340
C-O: [CH2]C(N)C1CC1F + hydroxyl radical ([OH]) | 406
C-C: N[CH]CO + FC1[CH]C1 | 389
C-F: NC(CO)C1[CH]C1 + fluorine atom ([F]) | 499
N-H: [NH]C(CO)C1CC1F + hydrogen atom ([H]) | 424
C-H: N[C](CO)C1CC1F + hydrogen atom ([H]) | 381
C-H: NC([CH]O)C1CC1F + hydrogen atom ([H]) | 393
O-H: NC(C[O])C1CC1F + hydrogen atom ([H]) | 445
C-H: NC(CO)[C]1CC1F + hydrogen atom ([H]) | 445
C-H: NC(CO)C1[CH]C1F + hydrogen atom ([H]) | 455
C-H: NC(CO)C1C[C]1F + hydrogen atom ([H]) | 448